Dissociation curves, calculated (isolated molecules, molecules kept rigid in the shapes that they have in contact, zero with the same shapes far apart, from a machine-learned potential, ±0.1 kcal/mol)

**NCCCCCl and CC (ethane), Cl···H**

distance (Å): energy (kcal/mol)
- 2.64: -1.4
- 2.84: -2.4
- 3.04: -2.6
- 3.24: -2.5
- 3.44: -2.2
- 3.74: -1.7
- 4.04: -1.3
- 4.54: -0.8
- 5.04: -0.5
- 6.04: -0.2
- 7.04: -0.1
- 9.04: 0.0

**F (hydrogen fluoride) and CC(C)(C)C (neopentane), H···C**

- 2.00: -0.5
- 2.20: -1.8
- 2.40: -2.1
- 2.60: -1.9
- 2.80: -1.7
- 3.10: -1.2
- 3.40: -0.8
- 3.90: -0.4
- 4.40: -0.3
- 5.40: -0.1
- 6.40: 0.0
- 8.40: 0.0

**C=C/C(C)=N/O and O=c1cc[nH]c(=O)[nH]1 (uracil), H···O**

- 1.36: -4.5
- 1.56: -14.5
- 1.76: -16.7
- 1.96: -15.6
- 2.16: -13.3
- 2.46: -9.8
- 2.76: -7.0
- 3.26: -4.0
- 3.76: -2.3
- 4.76: -0.9
- 5.76: -0.4
- 7.76: -0.1

**P/C=C/Cl and CCl (chloromethane), P···Cl**

- 3.33: -2.3
- 3.53: -3.3
- 3.73: -3.5
- 3.93: -3.4
- 4.13: -3.0
- 4.43: -2.5
- 4.73: -1.9
- 5.23: -1.2
- 5.73: -0.8
- 6.73: -0.4
- 7.73: -0.2
- 9.73: -0.1

**CC(=N)N and c1ccsc1 (thiophene), N···C**

- 2.96: -2.5
- 3.16: -4.2
- 3.36: -4.6
- 3.56: -4.4
- 3.76: -3.9
- 4.06: -3.0
- 4.36: -2.3
- 4.86: -1.4
- 5.36: -0.8
- 6.36: -0.3
- 7.36: -0.2
- 9.36: 0.0

**C=NCCl and CS (methanethiol), C···S**

- 2.99: -2.9
- 3.19: -4.2
- 3.39: -4.5
- 3.59: -4.3
- 3.79: -3.9
- 4.09: -3.2
- 4.39: -2.5
- 4.89: -1.6
- 5.39: -1.0
- 6.39: -0.5
- 7.39: -0.3
- 9.39: -0.1